**Conformers, computed (isolated molecules, atoms numbered as in the SMILES, hydrogens last, from a machine-learned potential, ±0.1 kcal/mol)**

**N[C@H]1CN1C=O**

conformer: shape | energy above the lowest (kcal/mol)
1: H7-N1-C2-C3 -33°; C3-N4-C5-O6 35° | 0.00
2: H7-N1-C2-C3 87°; C3-N4-C5-O6 39° | 1.27
3: H7-N1-C2-C3 -151°; C3-N4-C5-O6 -34° | 1.51
4: H7-N1-C2-C3 -128°; C3-N4-C5-O6 129° | 1.70
5: H7-N1-C2-C3 -152°; C3-N4-C5-O6 41° | 1.87

**COC(=O)/C=C/C(=O)OCNC(C)=O**

1: C1-O2-C3-O4 0°; O2-C3-C5-C6 -180°; C5-C6-C7-O8 0°; C6-C7-O9-C10 -179°; C7-O9-C10-N11 -68° | 0.00
2: C1-O2-C3-O4 0°; O2-C3-C5-C6 -177°; C5-C6-C7-O8 3°; C6-C7-O9-C10 179°; C7-O9-C10-N11 69° | 0.02
3: C1-O2-C3-O4 0°; O2-C3-C5-C6 179°; C5-C6-C7-O8 -178°; C6-C7-O9-C10 179°; C7-O9-C10-N11 69° | 0.19
4: C1-O2-C3-O4 0°; O2-C3-C5-C6 -2°; C5-C6-C7-O8 174°; C6-C7-O9-C10 -180°; C7-O9-C10-N11 -69° | 0.85
5: C1-O2-C3-O4 0°; O2-C3-C5-C6 -179°; C5-C6-C7-O8 0°; C6-C7-O9-C10 179°; C7-O9-C10-N11 -179° | 2.59

**COC(=O)/C=C\C(=O)OCNC(C)=O**

1: C1-O2-C3-O4 0°; O2-C3-C5-C6 -175°; C5-C6-C7-O8 -102°; C6-C7-O9-C10 -174°; C7-O9-C10-N11 -70° | 0.00
2: C1-O2-C3-O4 -6°; O2-C3-C5-C6 -83°; C5-C6-C7-O8 -3°; C6-C7-O9-C10 180°; C7-O9-C10-N11 -69° | 0.08
3: C1-O2-C3-O4 2°; O2-C3-C5-C6 35°; C5-C6-C7-O8 -127°; C6-C7-O9-C10 -178°; C7-O9-C10-N11 -177° | 1.77

**CSCC(=O)[C@H](C(N)=O)[C@H]1C[C@H](C(C)C)O1**

1: C1-S2-C3-C4 67°; S2-C3-C4-O5 -103°; C3-C4-C6-C7 -141°; C4-C6-C7-N8 -39°; C6-C7-N8-H23 16°; hydrogen bond N8-H···O5 1.98 Å | 0.00
2: C1-S2-C3-C4 -69°; S2-C3-C4-O5 94°; C3-C4-C6-C7 -72°; C4-C6-C7-N8 178°; C6-C7-N8-H23 15°; hydrogen bond N8-H···O16 2.05 Å | 0.03
3: C1-S2-C3-C4 -70°; S2-C3-C4-O5 95°; C3-C4-C6-C7 -72°; C4-C6-C7-N8 177°; C6-C7-N8-H23 174°; hydrogen bond N8-H···O16 2.05 Å | 0.54
4: C1-S2-C3-C4 -64°; S2-C3-C4-O5 117°; C3-C4-C6-C7 -110°; C4-C6-C7-N8 -48°; C6-C7-N8-H23 178°; hydrogen bond N8-H···O5 2.15 Å | 0.60

**CSCC(=O)[C@H](C(N)=O)[C@H]1C[C@@H](C(C)C)O1**

1: C1-S2-C3-C4 -69°; S2-C3-C4-O5 95°; C3-C4-C6-C7 -71°; C4-C6-C7-N8 176°; C6-C7-N8-H23 19°; hydrogen bond N8-H···O16 2.07 Å | 0.00
2: C1-S2-C3-C4 68°; S2-C3-C4-O5 -102°; C3-C4-C6-C7 -143°; C4-C6-C7-N8 -37°; C6-C7-N8-H23 176°; hydrogen bond N8-H···O5 1.98 Å | 0.47
3: C1-S2-C3-C4 -60°; S2-C3-C4-O5 116°; C3-C4-C6-C7 -108°; C4-C6-C7-N8 -49°; C6-C7-N8-H23 13°; hydrogen bond N8-H···O5 2.16 Å | 1.04
4: C1-S2-C3-C4 69°; S2-C3-C4-O5 -9°; C3-C4-C6-C7 33°; C4-C6-C7-N8 -104°; C6-C7-N8-H23 11°; hydrogen bond N8-H···O16 2.02 Å | 2.30
5: C1-S2-C3-C4 108°; S2-C3-C4-O5 109°; C3-C4-C6-C7 -66°; C4-C6-C7-N8 -87°; C6-C7-N8-H23 -7°; hydrogen bond N8-H···O16 1.93 Å | 2.65

**CSCC(=O)[C@H](C(N)=O)[C@@H]1C[C@H](C(C)C)O1**

1: C1-S2-C3-C4 -69°; S2-C3-C4-O5 96°; C3-C4-C6-C7 -79°; C4-C6-C7-N8 -162°; C6-C7-N8-H23 -179°; hydrogen bond N8-H···O16 1.97 Å | 0.00
2: C1-S2-C3-C4 -69°; S2-C3-C4-O5 96°; C3-C4-C6-C7 -80°; C4-C6-C7-N8 -162°; C6-C7-N8-H23 0°; hydrogen bond N8-H···O16 1.98 Å | 0.40
3: C1-S2-C3-C4 69°; S2-C3-C4-O5 -100°; C3-C4-C6-C7 -142°; C4-C6-C7-N8 -26°; C6-C7-N8-H23 6°; hydrogen bond N8-H···O5 1.96 Å | 2.19
4: C1-S2-C3-C4 67°; S2-C3-C4-O5 -87°; C3-C4-C6-C7 57°; C4-C6-C7-N8 -169°; C6-C7-N8-H23 2°; hydrogen bond N8-H···O16 1.98 Å | 2.41